**Reaction thermochemistry, computed (gas phase, 298.15 K, ±1 kcal/mol)**

{"reaction": "O=C(O)CCc1cccc(Cc2ccccc2)c1 + chlorine, ClCl ⇌ O=C(O)CC(Cl)c1cccc(Cc2ccccc2)c1 + hydrogen chloride, Cl", "heat_of_reaction_kcal_per_mol": -28.7, "delta_g_kcal_per_mol": -27.9}